A relaxed molecule: calculated positions (Å); atoms in the order of the SMILES, hydrogens last

18
C7H7F3O
C 2.175 2.458 -2.079
C 1.239 1.558 -1.414
C 0.473 0.809 -0.854
C -0.482 -0.062 -0.246
C -1.807 -0.247 -0.924
C -0.149 -0.667 0.898
O -1.054 -1.515 1.517
C -0.621 -2.099 2.648
F -0.301 -1.207 3.588
F 0.461 -2.853 2.445
F -1.589 -2.867 3.107
H 1.753 3.457 -2.167
H 3.103 2.529 -1.515
H 2.411 2.098 -3.079
H -2.444 -0.927 -0.367
H -2.312 0.713 -1.020
H -1.658 -0.641 -1.929
H 0.801 -0.536 1.392

Bonds of each atom but hydrogen, with their lengths:
C1: C2 1.459, H12 1.088, H13 1.088, H14 1.089
C2: C1 1.459, C3 1.209
C3: C2 1.209, C4 1.428
C4: C3 1.428, C5 1.500, C6 1.336
C5: C4 1.500, H15 1.086, H16 1.089, H17 1.090
C6: C4 1.336, O7 1.386, H18 1.079
O7: C6 1.386, C8 1.345
C8: O7 1.345, F9 1.335, F10 1.334, F11 1.318
F9: C8 1.335
F10: C8 1.334
F11: C8 1.318

Double bond: C4=C6
Triple bond: C2#C3

SMILES: CC#C/C(C)=C/OC(F)(F)F